# Reaction enthalpies from bond strengths (calculated, gas phase, 298.15 K, bond dissociation enthalpies in kcal/mol, from a machine-learned potential, ±0.5 kcal/mol)

COc1ccc(C)s1 + Cl -> CCl + COc1cccs1; broken C-C in COc1ccc(C)s1 108.3, Cl-H in Cl 103.0; formed C-Cl in CCl 83.6, C-H in COc1cccs1 117.9; ΔH 211.3 - 201.5 = 9.8 kcal/mol

COc1ccc(F)s1 + Cl -> COc1sc(F)cc1Cl + [H][H]; broken C-H in COc1ccc(F)s1 116.3, Cl-H in Cl 103.0; formed C-Cl in COc1sc(F)cc1Cl 96.2, H-H in [H][H] 104.1; ΔH 219.3 - 200.3 = 19.0 kcal/mol